Computed vibrations (isolated molecules, harmonic)

C=C[C@H](OC(=O)CCC(=O)O)[C@@H]1CO1, C9H12O5

Frequencies (harmonic, cm-1): 30, 45, 54, 64, 84, 97, 108, 133, 217, 237, 267, 285, 322, 351, 411, 474, 508, 521, 566, 636, 648, 666, 702, 706, 801, 830, 890, 910, 923, 955, 975, 985, 1002, 1014, 1025, 1082, 1098, 1113, 1166, 1169, 1186, 1201, 1210, 1247, 1269, 1288, 1302, 1319, 1328, 1376, 1413, 1439, 1441, 1459, 1466, 1468, 1540, 1698, 1792, 1813, 3069, 3076, 3090, 3121, 3124, 3131, 3133, 3146, 3180, 3230, 3241, 3772
Zero-point energy: 129.6 kcal/mol
Entropy at 298.15 K (vibrations below 60 cm^-1 counted as 60): 508.5 J/(mol K)
Rotational constants (GHz): 1.337, 0.386, 0.331

O/N=C/OCC1NCCN1, C5H11N3O2

Frequencies (harmonic, cm-1): 41, 51, 108, 148, 194, 214, 280, 295, 374, 385, 401, 582, 614, 686, 745, 816, 840, 872, 909, 939, 946, 956, 994, 1025, 1046, 1059, 1120, 1142, 1170, 1243, 1249, 1256, 1287, 1309, 1317, 1361, 1362, 1401, 1407, 1446, 1462, 1502, 1505, 1512, 1513, 1702, 3027, 3039, 3052, 3058, 3112, 3119, 3120, 3184, 3520, 3542, 3860
Zero-point energy: 112.1 kcal/mol
Entropy at 298.15 K (vibrations below 60 cm^-1 counted as 60): 415.1 J/(mol K)
Rotational constants (GHz): 3.957, 0.578, 0.576

C=C[C@H]1CC[C@H]2CCC[C@@H]2C1, C11H18

Frequencies (harmonic, cm-1): 68, 99, 113, 156, 221, 281, 322, 336, 365, 425, 479, 492, 548, 601, 623, 718, 769, 797, 824, 863, 890, 915, 930, 933, 942, 965, 993, 1022, 1025, 1036, 1056, 1088, 1101, 1118, 1125, 1150, 1173, 1186, 1220, 1235, 1264, 1265, 1288, 1310, 1316, 1324, 1326, 1336, 1344, 1354, 1366, 1382, 1393, 1408, 1413, 1455, 1488, 1492, 1494, 1500, 1505, 1521, 1689, 2968, 2991, 3001, 3016, 3028, 3031, 3034, 3036, 3059, 3063, 3072, 3078, 3086, 3094, 3113, 3126, 3153, 3238
Zero-point energy: 168.1 kcal/mol
Entropy at 298.15 K (vibrations below 60 cm^-1 counted as 60): 412.0 J/(mol K)
Rotational constants (GHz): 1.983, 0.782, 0.707

C=C[C@H]1CC[C@@H]2CCC[C@H]2C1, C11H18

Frequencies (harmonic, cm-1): 67, 74, 94, 170, 225, 240, 311, 327, 349, 377, 468, 492, 518, 596, 628, 686, 771, 790, 840, 867, 911, 917, 924, 931, 970, 975, 1004, 1021, 1025, 1033, 1068, 1080, 1102, 1129, 1144, 1158, 1165, 1218, 1221, 1248, 1264, 1272, 1287, 1302, 1308, 1321, 1326, 1329, 1332, 1348, 1361, 1372, 1388, 1406, 1408, 1464, 1486, 1492, 1493, 1500, 1500, 1521, 1692, 2970, 2982, 3003, 3007, 3014, 3018, 3036, 3036, 3063, 3066, 3067, 3075, 3086, 3095, 3113, 3126, 3143, 3232
Zero-point energy: 167.9 kcal/mol
Entropy at 298.15 K (vibrations below 60 cm^-1 counted as 60): 418.9 J/(mol K)
Rotational constants (GHz): 2.524, 0.647, 0.546

C=C[C@H]1CC[C@@H]2CCC[C@@H]2C1, C11H18

Frequencies (harmonic, cm-1): 65, 77, 93, 170, 232, 248, 304, 316, 334, 381, 487, 495, 589, 631, 680, 688, 780, 785, 821, 857, 890, 907, 925, 931, 948, 976, 1001, 1013, 1020, 1046, 1060, 1068, 1079, 1107, 1126, 1138, 1199, 1215, 1229, 1236, 1256, 1280, 1289, 1298, 1308, 1322, 1326, 1330, 1338, 1348, 1364, 1376, 1388, 1402, 1407, 1464, 1485, 1490, 1494, 1498, 1506, 1523, 1691, 3005, 3006, 3016, 3020, 3024, 3031, 3046, 3053, 3062, 3066, 3069, 3075, 3083, 3094, 3114, 3126, 3142, 3233
Zero-point energy: 168.1 kcal/mol
Entropy at 298.15 K (vibrations below 60 cm^-1 counted as 60): 417.4 J/(mol K)
Rotational constants (GHz): 2.401, 0.687, 0.619